**Geometry (computed, gas phase, Å, at the energy minimum)**

19
C9H10
C 0.58 -0.61 -0.49
H -0.08 1.64 1.87
H -0.08 -1.46 -0.34
C 1.44 -0.97 1.83
C 1.82 -1.78 2.64
C -0.32 0.74 1.30
H 1.44 -0.94 -1.07
C -0.20 0.53 -1.15
C -1.58 -0.18 -3.31
H 2.15 -2.50 3.35
H -1.30 2.12 -0.13
C -0.94 0.15 -2.34
C 0.96 0.00 0.86
H 0.52 1.31 -1.43
H -2.04 0.53 -0.03
H 1.75 0.74 0.68
H -0.91 0.09 1.94
H -2.13 -0.48 -4.17
C -1.09 1.06 -0.00

Structure: C#C[C@H]1CC[C@@H](C#C)C1

18
C8H9N
H 0.69 0.47 -1.93
H -0.11 -1.60 -0.85
H 0.32 -0.10 1.76
H -1.64 0.71 -1.49
C 1.80 -1.43 -0.03
C 2.92 -1.85 0.15
N -1.14 3.56 -0.32
C -0.32 -0.66 1.07
H 3.90 -2.22 0.30
H 1.13 1.13 -0.36
H -1.86 0.87 1.40
C 0.46 -0.90 -0.23
C 0.43 0.48 -0.88
C -1.51 0.19 0.62
C -1.09 2.42 -0.47
H -0.62 -1.59 1.56
C -1.02 0.97 -0.63
H -2.35 -0.44 0.34

Structure: C#C[C@H]1CC[C@@H](C#N)C1

24
C10H14
H 2.30 0.03 -1.69
H 0.03 0.21 -2.20
H 1.44 1.41 0.37
C 1.02 0.46 0.72
H -2.13 1.07 1.77
H -0.33 -1.39 -1.59
C 0.22 -0.48 -1.37
H -0.74 2.15 -0.77
H -0.81 -0.62 0.53
H 0.88 0.54 1.80
C -0.27 0.14 -0.04
C 1.98 -0.66 0.31
H 1.09 -3.86 2.02
H -3.19 1.76 -1.06
C -2.65 1.11 -0.39
H 3.02 -0.42 0.53
H -2.31 2.74 1.08
H 2.04 -1.71 -1.62
H -3.01 0.09 -0.36
C -1.18 1.33 -0.21
C 1.64 -1.92 0.99
C -2.12 1.70 0.89
C 1.34 -2.95 1.53
C 1.72 -0.75 -1.21

Structure: C#C[C@H]1CC[C@H](C2CC2)C1

22
C9H12O
H -0.11 -2.85 -1.03
C -0.10 1.75 -0.58
H 1.60 -3.53 -1.03
H -1.56 -1.13 0.35
H -2.21 1.22 -0.75
H 1.95 1.02 -0.49
H -0.02 1.63 -1.66
C 1.44 -1.46 -0.30
C -1.71 1.38 1.27
C 0.96 -2.66 -0.97
O 1.41 -1.53 -1.73
C 1.05 1.01 0.11
H 1.27 1.48 1.07
C 0.53 -0.44 0.34
H 0.52 -0.65 1.41
H -0.12 2.82 -0.36
H 2.44 -1.48 0.10
C -1.36 1.02 -0.11
H -0.90 -0.73 -1.25
C -0.91 -0.45 -0.20
C -1.96 1.67 2.41
H -2.21 1.93 3.41

Structure: C#C[C@H]1CC[C@H]([C@H]2CO2)C1

19
C8H10O
C 0.22 -2.04 0.75
C -0.45 1.99 -1.40
H -0.65 1.14 1.56
C -0.65 -0.86 0.76
C 0.95 -3.00 0.73
H -1.94 0.10 -0.69
C -0.97 -0.39 -0.68
C 1.00 0.79 0.21
H 0.31 2.73 -1.72
H 1.58 -3.85 0.72
C 0.08 0.36 1.35
H 1.39 1.80 0.33
H 0.72 0.33 -1.90
O -1.61 2.32 -1.32
C 0.11 0.64 -1.05
H -1.00 -1.22 -1.38
H -1.55 -1.09 1.31
H 0.62 0.13 2.27
H 1.85 0.12 0.14

Structure: C#C[C@H]1CC[C@H](C=O)C1